**Bond dissociation enthalpy by substituent, calculated (gas phase, 298.15 K, from a machine-learned potential, ±0.6 kcal/mol)**

substituent	molecule	product	bond dissociation enthalpy (kcal/mol)
chloro	CS(=O)(=O)c1ccc(Cl)o1	CS(=O)(=O)c1[c]cc(Cl)o1 + [H]	118.2
dimethylamino	CN(C)c1ccc(S(C)(=O)=O)o1	CN(C)c1c[c]c(S(C)(=O)=O)o1 + [H]	121.1
amino	CS(=O)(=O)c1ccc(N)o1	CS(=O)(=O)c1[c]cc(N)o1 + [H]	121.3
methoxy	COc1ccc(S(C)(=O)=O)o1	COc1c[c]c(S(C)(=O)=O)o1 + [H]	121.3
tert-butyl	CC(C)(C)c1ccc(S(C)(=O)=O)o1	CC(C)(C)c1c[c]c(S(C)(=O)=O)o1 + [H]	121.4
cyclopropyl	CS(=O)(=O)c1ccc(C2CC2)o1	CS(=O)(=O)c1[c]cc(C2CC2)o1 + [H]	121.4
hydroxy	CS(=O)(=O)c1ccc(O)o1	CS(=O)(=O)c1[c]cc(O)o1 + [H]	121.4
methylthio	CSc1ccc(S(C)(=O)=O)o1	CSc1c[c]c(S(C)(=O)=O)o1 + [H]	121.4
isopropyl	CC(C)c1ccc(S(C)(=O)=O)o1	CC(C)c1c[c]c(S(C)(=O)=O)o1 + [H]	121.4
ethyl	CCc1ccc(S(C)(=O)=O)o1	CCc1c[c]c(S(C)(=O)=O)o1 + [H]	121.4
acetamido	CC(=O)Nc1ccc(S(C)(=O)=O)o1	CC(=O)Nc1c[c]c(S(C)(=O)=O)o1 + [H]	121.4
aminomethyl	CS(=O)(=O)c1ccc(CN)o1	CS(=O)(=O)c1[c]cc(CN)o1 + [H]	121.4
benzyl	CS(=O)(=O)c1ccc(Cc2ccccc2)o1	CS(=O)(=O)c1[c]cc(Cc2ccccc2)o1 + [H]	121.4
acetoxy	CC(=O)Oc1ccc(S(C)(=O)=O)o1	CC(=O)Oc1c[c]c(S(C)(=O)=O)o1 + [H]	121.5
methyl	Cc1ccc(S(C)(=O)=O)o1	Cc1c[c]c(S(C)(=O)=O)o1 + [H]	121.5
mercapto	CS(=O)(=O)c1ccc(S)o1	CS(=O)(=O)c1[c]cc(S)o1 + [H]	121.6
phenyl	CS(=O)(=O)c1ccc(-c2ccccc2)o1	CS(=O)(=O)c1[c]cc(-c2ccccc2)o1 + [H]	121.6
hydroxymethyl	CS(=O)(=O)c1ccc(CO)o1	CS(=O)(=O)c1[c]cc(CO)o1 + [H]	121.6
bromo	CS(=O)(=O)c1ccc(Br)o1	CS(=O)(=O)c1[c]cc(Br)o1 + [H]	121.7
vinyl	C=Cc1ccc(S(C)(=O)=O)o1	C=Cc1c[c]c(S(C)(=O)=O)o1 + [H]	121.7
H	2-methylsulfonylfuran, CS(=O)(=O)c1ccco1	CS(=O)(=O)c1[c]cco1 + [H]	121.8
acetyl	CC(=O)c1ccc(S(C)(=O)=O)o1	CC(=O)c1c[c]c(S(C)(=O)=O)o1 + [H]	121.8
fluoro	CS(=O)(=O)c1ccc(F)o1	CS(=O)(=O)c1[c]cc(F)o1 + [H]	121.8
carbamoyl	CS(=O)(=O)c1ccc(C(N)=O)o1	CS(=O)(=O)c1[c]cc(C(N)=O)o1 + [H]	121.8
formyl	CS(=O)(=O)c1ccc(C=O)o1	CS(=O)(=O)c1[c]cc(C=O)o1 + [H]	121.9
ethynyl	C#Cc1ccc(S(C)(=O)=O)o1	C#Cc1c[c]c(S(C)(=O)=O)o1 + [H]	121.9
methoxycarbonyl	COC(=O)c1ccc(S(C)(=O)=O)o1	COC(=O)c1c[c]c(S(C)(=O)=O)o1 + [H]	122.0
methylsulfonyl	CS(=O)(=O)c1ccc(S(C)(=O)=O)o1	CS(=O)(=O)c1[c]cc(S(C)(=O)=O)o1 + [H]	122.1
carboxy	CS(=O)(=O)c1ccc(C(=O)O)o1	CS(=O)(=O)c1[c]cc(C(=O)O)o1 + [H]	122.2
nitro	CS(=O)(=O)c1ccc([N+](=O)[O-])o1	CS(=O)(=O)c1[c]cc([N+](=O)[O-])o1 + [H]	122.3
trifluoromethyl	CS(=O)(=O)c1ccc(C(F)(F)F)o1	CS(=O)(=O)c1[c]cc(C(F)(F)F)o1 + [H]	122.4
cyano	CS(=O)(=O)c1ccc(C#N)o1	CS(=O)(=O)c1[c]cc(C#N)o1 + [H]	122.5

substituent	molecule	product	bond dissociation enthalpy (kcal/mol)
dimethylamino	CC(C)c1ccc(N(C)C)s1	CC(C)c1[c]cc(N(C)C)s1 + [H]	114.5
methoxy	COc1ccc(C(C)C)s1	COc1c[c]c(C(C)C)s1 + [H]	114.7
amino	CC(C)c1ccc(N)s1	CC(C)c1[c]cc(N)s1 + [H]	114.7
hydroxy	CC(C)c1ccc(O)s1	CC(C)c1[c]cc(O)s1 + [H]	114.9
tert-butyl	CC(C)c1ccc(C(C)(C)C)s1	CC(C)c1[c]cc(C(C)(C)C)s1 + [H]	114.9
methylthio	CSc1ccc(C(C)C)s1	CSc1c[c]c(C(C)C)s1 + [H]	114.9
cyclopropyl	CC(C)c1ccc(C2CC2)s1	CC(C)c1[c]cc(C2CC2)s1 + [H]	114.9
aminomethyl	CC(C)c1ccc(CN)s1	CC(C)c1[c]cc(CN)s1 + [H]	115.0
ethyl	CCc1ccc(C(C)C)s1	CCc1c[c]c(C(C)C)s1 + [H]	115.0
isopropyl	CC(C)c1ccc(C(C)C)s1	CC(C)c1[c]cc(C(C)C)s1 + [H]	115.0
methyl	Cc1ccc(C(C)C)s1	Cc1c[c]c(C(C)C)s1 + [H]	115.0
mercapto	CC(C)c1ccc(S)s1	CC(C)c1[c]cc(S)s1 + [H]	115.0
bromo	CC(C)c1ccc(Br)s1	CC(C)c1[c]cc(Br)s1 + [H]	115.1
benzyl	CC(C)c1ccc(Cc2ccccc2)s1	CC(C)c1[c]cc(Cc2ccccc2)s1 + [H]	115.1
acetoxy	CC(=O)Oc1ccc(C(C)C)s1	CC(=O)Oc1c[c]c(C(C)C)s1 + [H]	115.1
acetamido	CC(=O)Nc1ccc(C(C)C)s1	CC(=O)Nc1c[c]c(C(C)C)s1 + [H]	115.1
phenyl	CC(C)c1ccc(-c2ccccc2)s1	CC(C)c1[c]cc(-c2ccccc2)s1 + [H]	115.1
chloro	CC(C)c1ccc(Cl)s1	CC(C)c1[c]cc(Cl)s1 + [H]	115.2
fluoro	CC(C)c1ccc(F)s1	CC(C)c1[c]cc(F)s1 + [H]	115.2
H	2-isopropylthiophene, CC(C)c1cccs1	CC(C)c1[c]ccs1 + [H]	115.2
hydroxymethyl	CC(C)c1ccc(CO)s1	CC(C)c1[c]cc(CO)s1 + [H]	115.3
vinyl	C=Cc1ccc(C(C)C)s1	C=Cc1c[c]c(C(C)C)s1 + [H]	115.3
carbamoyl	CC(C)c1ccc(C(N)=O)s1	CC(C)c1[c]cc(C(N)=O)s1 + [H]	115.3
acetyl	CC(=O)c1ccc(C(C)C)s1	CC(=O)c1c[c]c(C(C)C)s1 + [H]	115.3
ethynyl	C#Cc1ccc(C(C)C)s1	C#Cc1c[c]c(C(C)C)s1 + [H]	115.5
formyl	CC(C)c1ccc(C=O)s1	CC(C)c1[c]cc(C=O)s1 + [H]	115.6
carboxy	CC(C)c1ccc(C(=O)O)s1	CC(C)c1[c]cc(C(=O)O)s1 + [H]	115.6
methoxycarbonyl	COC(=O)c1ccc(C(C)C)s1	COC(=O)c1c[c]c(C(C)C)s1 + [H]	115.6
methylsulfonyl	CC(C)c1ccc(S(C)(=O)=O)s1	CC(C)c1[c]cc(S(C)(=O)=O)s1 + [H]	115.7
nitro	CC(C)c1ccc([N+](=O)[O-])s1	CC(C)c1[c]cc([N+](=O)[O-])s1 + [H]	115.8
trifluoromethyl	CC(C)c1ccc(C(F)(F)F)s1	CC(C)c1[c]cc(C(F)(F)F)s1 + [H]	115.9
cyano	CC(C)c1ccc(C#N)s1	CC(C)c1[c]cc(C#N)s1 + [H]	116.0